Computed geometry of O=CC1COCOC1, C5H8O3 (gas phase, Å, at the energy minimum)

Rotational constants (GHz): 4.355, 1.534, 1.233

16
C5H8O3
C -0.27 -0.88 0.84
H 0.06 0.19 -1.69
H 0.99 0.83 1.14
O -1.48 -0.19 1.10
C 0.20 0.87 -0.84
O 2.24 -1.76 -0.04
C -1.93 0.47 -0.04
O -1.03 1.45 -0.48
C 2.07 -0.56 -0.03
C 0.78 0.10 0.35
H 2.88 0.12 -0.33
H -0.44 -1.66 0.08
H 0.86 1.68 -1.16
H -2.09 -0.26 -0.85
H 0.03 -1.37 1.76
H -2.86 0.97 0.21